# Computed bond strengths (gas phase, 298.15 K, from a machine-learned potential, ±2 kJ/mol)

## CCCNC(=O)C(N)CC

| bond | radicals formed | bond dissociation enthalpy (kJ/mol) |
| --- | --- | --- |
| N-H | CCC[N]C(=O)C(N)CC + [H] | 457.4 |
| C-H | [CH2]CCNC(=O)C(N)CC + [H] | 424.4 |
| C-H | [CH2]CC(N)C(=O)NCCC + [H] | 422.7 |
| N-H | CCCNC(=O)C([NH])CC + [H] | 418.9 |
| C-H | C[CH]C(N)C(=O)NCCC + [H] | 416.9 |
| C-H | C[CH]CNC(=O)C(N)CC + [H] | 416.1 |
| C-N | [CH2]CC + CCC(N)C([NH])=O | 410.5 |
| C-N | CCC[NH] + CCC(N)[C]=O | 410.5 |
| C-H | CC[CH]NC(=O)C(N)CC + [H] | 390.3 |
| C-C | [CH3] + [CH2]CNC(=O)C(N)CC | 379.5 |
| C-C | [CH2]C(N)C(=O)NCCC + [CH3] | 377.1 |
| C-H | CCCNC(=O)[C](N)CC + [H] | 360.0 |
| C-C | CCCN[C]=O + CC[CH]N | 348.0 |
| C-N | CC[CH]C(=O)NCCC + [NH2] | 347.5 |
| C-C | [CH2]C + [CH2]NC(=O)C(N)CC | 344.9 |
| C-C | CCCNC(=O)[CH]N + [CH2]C | 325.3 |

## OCC1CCOC1

| bond | radicals formed | bond dissociation enthalpy (kJ/mol) |
| --- | --- | --- |
| O-H | [O]CC1CCOC1 + [H] | 442.8 |
| C-H | OC[C]1CCOC1 + [H] | 414.0 |
| C-H | OCC1[CH]COC1 + [H] | 413.5 |
| C-O | [OH] + [CH2]C1CCOC1 | 398.1 |
| C-H | OCC1C[CH]OC1 + [H] | 394.6 |
| C-H | OCC1[CH]OCC1 + [H] | 393.7 |
| C-H | O[CH]C1CCOC1 + [H] | 393.3 |
| C-C | [CH2]O + [CH]1CCOC1 | 358.5 |

## CC(=O)OCCC(C)[N+](=O)[O-]

| bond | radicals formed | bond dissociation enthalpy (kJ/mol) |
| --- | --- | --- |
| C-H | [CH2]C(CCOC(C)=O)[N+](=O)[O-] + [H] | 431.7 |
| C-H | CC(=O)OC[CH]C(C)[N+](=O)[O-] + [H] | 422.8 |
| C-O | C[C]=O + CC(CC[O])[N+](=O)[O-] | 420.9 |
| C-H | [CH2]C(=O)OCCC(C)[N+](=O)[O-] + [H] | 414.2 |
| C-H | CC(=O)O[CH]CC(C)[N+](=O)[O-] + [H] | 411.9 |
| C-C | [CH3] + CC(CCO[C]=O)[N+](=O)[O-] | 399.2 |
| C-H | C[C](CCOC(C)=O)[N+](=O)[O-] + [H] | 391.7 |
| C-C | [CH2]OC(C)=O + [CH2]C(C)[N+](=O)[O-] | 382.9 |
| C-O | CC([O])=O + [CH2]CC(C)[N+](=O)[O-] | 375.6 |
| C-C | CC(=O)OCC[CH][N+](=O)[O-] + [CH3] | 369.8 |
| C-C | [CH2]COC(C)=O + C[CH][N+](=O)[O-] | 369.7 |
| C-N | C[CH]CCOC(C)=O + O=[N+][O-] | 265.5 |

## CC(=O)N1CCC(CO)CC1=O

| bond | radicals formed | bond dissociation enthalpy (kJ/mol) |
| --- | --- | --- |
| O-H | CC(=O)N1CCC(C[O])CC1=O + [H] | 439.7 |
| C-H | CC(=O)N1C[CH]C(CO)CC1=O + [H] | 413.2 |
| C-H | [CH2]C(=O)N1CCC(CO)CC1=O + [H] | 408.6 |
| C-H | CC(=O)N1CC[C](CO)CC1=O + [H] | 405.2 |
| C-N | C[C]=O + O=C1CC(CO)CC[N]1 | 399.4 |
| C-H | CC(=O)N1CCC([CH]O)CC1=O + [H] | 399.3 |
| C-O | [CH2]C1CCN(C(C)=O)C(=O)C1 + [OH] | 396.3 |
| C-H | CC(=O)N1[CH]CC(CO)CC1=O + [H] | 393.5 |
| C-H | CC(=O)N1CCC(CO)[CH]C1=O + [H] | 387.5 |
| C-C | [CH3] + O=[C]N1CCC(CO)CC1=O | 369.8 |
| C-C | CC(=O)N1CC[CH]CC1=O + [CH2]O | 353.1 |